Bond lengths and angles (calculated, gas phase, atoms numbered as in the SMILES, hydrogens last)

**C#CO[C@@H](B(O)O)c1n[nH]c2c1NCCC2**

bond,length (Å)
C1#C2,1.206
C2-O3,1.297
O3-C4,1.487
C4-B5,1.617
B5-O6,1.356
B5-O7,1.346
C4-C8,1.489
C8:N9,1.335
N9:N10,1.339
N10:C11,1.358
C11:C12,1.376
C12-N13,1.398
N13-C14,1.463
C14-C15,1.526
C15-C16,1.535
C12:C8,1.411
C16-C11,1.489

angle,value (degrees)
C1-C2-O3,178.9
C2-O3-C4,113.9
O3-C4-B5,110.7
O3-C4-C8,105.0
B5-C4-C8,117.3
C4-B5-O6,120.3
C4-B5-O7,121.7
O6-B5-O7,118.0
C4-C8-N9,121.7
C4-C8-C12,127.8
N9-C8-C12,110.4
C8-N9-N10,105.4
N9-N10-C11,112.7
N10-C11-C12,106.0

**C#CO[C@@H](C)Oc1nnn(/C=C/c2nnon2)n1**

bond,length (Å)
C1#C2,1.202
C2-O3,1.308
O3-C4,1.429
C4-C5,1.500
C4-O6,1.417
O6-C7,1.331
C7:N8,1.353
N8:N9,1.306
N9:N10,1.325
N10-C11,1.395
C11=C12,1.334
C12-C13,1.445
C13:N14,1.386
N14:N15,1.251
N15:O16,1.394
O16:N17,1.354
N10:N18,1.334
N18:C7,1.320
N17:C13,1.302

angle,value (degrees)
C1-C2-O3,177.3
C2-O3-C4,115.6
O3-C4-C5,112.9
O3-C4-O6,109.6
C5-C4-O6,107.1
C4-O6-C7,115.9
O6-C7-N8,125.1
O6-C7-N18,121.1
N8-C7-N18,113.8
C7-N8-N9,105.4
N8-N9-N10,106.2
N9-N10-C11,121.3
N9-N10-N18,114.3
C11-N10-N18,124.4

**C#CO[C@@H](C)Oc1nnn(/C=C\c2nnon2)n1**

bond,length (Å)
C1#C2,1.202
C2-O3,1.305
O3-C4,1.439
C4-C5,1.498
C4-O6,1.408
O6-C7,1.331
C7:N8,1.354
N8:N9,1.302
N9:N10,1.331
N10-C11,1.395
C11=C12,1.335
C12-C13,1.458
C13:N14,1.388
N14:N15,1.250
N15:O16,1.398
O16:N17,1.351
N10:N18,1.334
N18:C7,1.317
N17:C13,1.300

angle,value (degrees)
C1-C2-O3,178.9
C2-O3-C4,114.4
O3-C4-C5,109.9
O3-C4-O6,106.8
C5-C4-O6,107.9
C4-O6-C7,115.0
O6-C7-N8,121.0
O6-C7-N18,125.2
N8-C7-N18,113.9
C7-N8-N9,105.3
N8-N9-N10,106.5
N9-N10-C11,121.1
N9-N10-N18,113.7
C11-N10-N18,125.1